Proton affinities, calculated (gas phase, 298.15 K, machine-learned potential, ±1.8 kJ/mol)

**N#CCC(=S)CN**

| ion formed | atom | proton affinity (kJ/mol) |
| --- | --- | --- |
| N#CCC(=S)C[NH3+] | N | 887.1 |
| N#CCC(=[SH+])CN | S | 792.1 |

**Nc1ccc(CO)o1**

| ion formed | atom | proton affinity (kJ/mol) |
| --- | --- | --- |
| [NH3+]c1ccc(CO)o1 | N | 853.5 |

**CC(=CN)C1CCC1**

| ion formed | atom | proton affinity (kJ/mol) |
| --- | --- | --- |
| CC(=C[NH3+])C1CCC1 | N | 903.7 |

**C=COS(C)(=O)=O**

| ion formed | atom | proton affinity (kJ/mol) |
| --- | --- | --- |
| C=COS(C)(=O)=[OH+] | O | 782.6 |
| C=C[OH+]S(C)(=O)=O | O | 720.1 |

**CC=CC(N)=O**

| ion formed | atom | proton affinity (kJ/mol) |
| --- | --- | --- |
| CC=CC(N)=[OH+] | O | 889.0 |

**NC=CC[SiH3]**

| ion formed | atom | proton affinity (kJ/mol) |
| --- | --- | --- |
| [NH3+]C=CC[SiH3] | N | 882.9 |

**CC(O)S(C)(=O)=O**

| ion formed | atom | proton affinity (kJ/mol) |
| --- | --- | --- |
| CC(O)S(C)(=O)=[OH+] | O | 805.7 |

**N#CN(C(=O)O)C1CO1**

| ion formed | atom | proton affinity (kJ/mol) |
| --- | --- | --- |
| N#CN(C(O)=[OH+])C1CO1 | O | 778.7 |